Computed electron affinities of radicals (isolated molecules, 298.15 K, from a machine-learned potential, ±2 kJ/mol)

| radical | anion | electron affinity (kJ/mol) |
| --- | --- | --- |
| [CH2]C(=O)NC(Oc1cc(F)cs1)C(C)C | [CH2-]C(=O)NC(Oc1cc(F)cs1)C(C)C | 205 |
| [CH2]C(=O)NC1(Br)CC1Br | [CH2-]C(=O)NC1(Br)CC1Br | 208 |
| [CH2]C(=O)NC(c1onnc1Br)P(C)C | [CH2-]C(=O)NC(c1onnc1Br)P(C)C | 211 |
| [CH2]C(=O)NC(O)Oc1nc[nH]n1 | [CH2-]C(=O)NC(O)Oc1nc[nH]n1 | 214 |
| [CH2]C(=O)NC(c1c(C#N)c(C)cn1C)C(O)S | [CH2-]C(=O)NC(c1c(C#N)c(C)cn1C)C(O)S | 241 |
| CC(=O)NC(c1c(C#N)c(C)cn1C)C(O)[S] | CC(=O)NC(c1c(C#N)c(C)cn1C)C(O)[S-] | 305 |
| CC(=O)[N]C(c1onnc1Br)P(C)C | CC(=O)[N-]C(c1onnc1Br)P(C)C | 325 |
| CC(=O)NC(c1c(C#N)c(C)cn1C)C([O])S | CC(=O)NC(c1c(C#N)c(C)cn1C)C([O-])S | 327 |
| CC(=O)[N]C(O)Oc1nc[nH]n1 | CC(=O)[N-]C(O)Oc1nc[nH]n1 | 328 |
| CC(=O)[N]C(Oc1cc(F)cs1)C(C)C | CC(=O)[N-]C(Oc1cc(F)cs1)C(C)C | 331 |
| CC(=O)NC(O)OC1=N[N]C=N1 | CC(=O)NC(O)Oc1nc[n-]n1 | 351 |
| CC(=O)[N]C(c1c(C#N)c(C)cn1C)C(O)S | CC(=O)[N-]C(c1c(C#N)c(C)cn1C)C(O)S | 366 |